Electron affinities of radicals, calculated (isolated molecules, 298.15 K, ±3 kJ/mol)

| radical | anion | electron affinity (kJ/mol) |
| --- | --- | --- |
| CP(C)C1CCCC(S(=O)(=O)[C]2Cc3c[nH]cc3CO2)C1 | CP(C)C1CCCC(S(=O)(=O)[C-]2Cc3c[nH]cc3CO2)C1 | 146 |
| CP(C)C1CCC[C](S(=O)(=O)C2Cc3c[nH]cc3CO2)C1 | CP(C)C1CCC[C-](S(=O)(=O)C2Cc3c[nH]cc3CO2)C1 | 181 |
| CP(C)C1CCCC(S(=O)(=O)C2CC3=C[N]C=C3CO2)C1 | CP(C)C1CCCC(S(=O)(=O)C2Cc3c[n-]cc3CO2)C1 | 256 |